Conformers, computed (isolated molecules, atoms numbered as in the SMILES, hydrogens last, ±0.4 kJ/mol)

**C=C[C@H](OC#N)SC**

conformer: shape, relative energy (kJ/mol)
1: C1-C2-C3-O4 7°; C2-C3-O4-C5 173°; C2-C3-S7-C8 55°, 0.00
2: C1-C2-C3-O4 -114°; C2-C3-O4-C5 -61°; C2-C3-S7-C8 -176°, 1.62
3: C1-C2-C3-O4 5°; C2-C3-O4-C5 -81°; C2-C3-S7-C8 39°, 1.73
4: C1-C2-C3-O4 -107°; C2-C3-O4-C5 73°; C2-C3-S7-C8 -174°, 2.03
5: C1-C2-C3-O4 113°; C2-C3-O4-C5 -63°; C2-C3-S7-C8 -176°, 4.41

15
C=C[C@H](OC#N)SC conformer 1, 0.00 kJ/mol
C 1.374 1.292 -0.959
C 0.528 0.329 -1.314
C -0.765 0.026 -0.639
O -0.997 1.075 0.351
C -2.152 1.020 0.927
N -3.182 1.016 1.461
S -0.824 -1.617 0.087
C 0.638 -1.554 1.137
H 2.298 1.430 -1.501
H 1.164 1.959 -0.137
H 0.753 -0.335 -2.138
H -1.593 0.047 -1.349
H 0.552 -0.749 1.862
H 1.542 -1.436 0.547
H 0.665 -2.505 1.663

15
C=C[C@H](OC#N)SC conformer 2, 1.62 kJ/mol
C -0.097 0.361 2.665
C -0.551 -0.132 1.516
C 0.065 0.216 0.205
O -0.885 0.986 -0.628
C -1.979 0.363 -0.919
N -2.977 -0.160 -1.196
S 0.621 -1.263 -0.628
C 1.407 -0.501 -2.060
H -0.549 0.089 3.606
H 0.741 1.044 2.691
H -1.390 -0.817 1.488
H 0.881 0.925 0.316
H 2.195 0.180 -1.748
H 1.844 -1.310 -2.639
H 0.674 0.020 -2.669

15
C=C[C@H](OC#N)SC conformer 3, 1.73 kJ/mol
C -1.757 0.967 0.071
C -0.515 1.212 -0.335
C 0.306 0.307 -1.193
O -0.478 -0.848 -1.647
C -0.595 -1.813 -0.801
N -0.735 -2.704 -0.069
S 1.890 -0.138 -0.476
C 1.504 -0.372 1.273
H -2.277 1.681 0.692
H -2.285 0.065 -0.199
H -0.007 2.124 -0.048
H 0.558 0.791 -2.135
H 0.802 -1.186 1.418
H 2.456 -0.632 1.731
H 1.132 0.545 1.719

15
C=C[C@H](OC#N)SC conformer 4, 2.03 kJ/mol
C -0.103 1.822 -1.768
C 0.643 1.248 -0.827
C 0.171 0.061 -0.065
O -0.169 0.470 1.328
C -1.261 1.158 1.384
N -2.249 1.766 1.441
S 1.442 -1.175 0.040
C 0.501 -2.487 0.840
H 0.242 2.696 -2.299
H -1.079 1.433 -2.026
H 1.612 1.644 -0.551
H -0.744 -0.353 -0.489
H 0.174 -2.173 1.827
H -0.351 -2.774 0.229
H 1.173 -3.335 0.935

**C=C[C@H](OC#N)c1ccc(C)cc1**

1: C1-C2-C3-O4 3°; C2-C3-O4-C5 173°; C2-C3-C7-C8 43°, 0.00
2: C1-C2-C3-O4 135°; C2-C3-O4-C5 172°; C2-C3-C7-C8 -113°, 0.50
3: C1-C2-C3-O4 -111°; C2-C3-O4-C5 65°; C2-C3-C7-C8 67°, 0.99
4: C1-C2-C3-O4 -2°; C2-C3-O4-C5 -75°; C2-C3-C7-C8 36°, 1.66
5: C1-C2-C3-O4 141°; C2-C3-O4-C5 -57°; C2-C3-C7-C8 55°, 2.69

**C=CC[C@H](C=C)OC#N**

1: C1-C2-C3-C4 116°; C2-C3-C4-C5 -180°; C3-C4-C5-C6 132°; C3-C4-O7-C8 -170°, 0.00
2: C1-C2-C3-C4 -120°; C2-C3-C4-C5 57°; C3-C4-C5-C6 132°; C3-C4-O7-C8 -171°, 0.96
3: C1-C2-C3-C4 119°; C2-C3-C4-C5 -67°; C3-C4-C5-C6 134°; C3-C4-O7-C8 -172°, 1.26
4: C1-C2-C3-C4 -115°; C2-C3-C4-C5 -67°; C3-C4-C5-C6 117°; C3-C4-O7-C8 -65°, 2.31
5: C1-C2-C3-C4 -116°; C2-C3-C4-C5 179°; C3-C4-C5-C6 -2°; C3-C4-O7-C8 57°, 2.94

18
C=CC[C@H](C=C)OC#N conformer 1, 0.00 kJ/mol
C -0.192 2.760 -1.429
C 0.589 1.782 -0.976
C 0.348 1.060 0.314
C 0.037 -0.411 0.121
C -0.216 -1.144 1.392
C -1.262 -1.950 1.560
O 1.241 -0.976 -0.533
C 1.073 -2.181 -0.961
N 0.936 -3.262 -1.361
H 0.012 3.251 -2.369
H -1.054 3.098 -0.869
H 1.445 1.464 -1.557
H 1.223 1.134 0.965
H -0.495 1.506 0.843
H -0.790 -0.547 -0.578
H 0.512 -1.002 2.182
H -1.981 -2.105 0.766
H -1.424 -2.475 2.489

18
C=CC[C@H](C=C)OC#N conformer 2, 0.96 kJ/mol
C -2.653 -0.682 0.834
C -1.522 -0.063 1.167
C -0.867 0.986 0.322
C 0.544 0.628 -0.109
C 0.661 -0.649 -0.867
C 1.344 -0.737 -2.006
O 1.312 0.523 1.155
C 2.583 0.403 0.976
N 3.731 0.304 0.835
H -3.098 -1.425 1.479
H -3.166 -0.454 -0.091
H -1.030 -0.310 2.101
H -0.816 1.929 0.870
H -1.453 1.158 -0.581
H 0.991 1.446 -0.674
H 0.170 -1.514 -0.440
H 1.846 0.125 -2.427
H 1.423 -1.670 -2.543

18
C=CC[C@H](C=C)OC#N conformer 3, 1.26 kJ/mol
C -2.245 0.227 1.762
C -1.829 0.452 0.517
C -0.581 1.204 0.174
C 0.395 0.336 -0.597
C 0.964 -0.792 0.190
C 1.054 -2.029 -0.292
O 1.484 1.263 -0.985
C 2.342 0.742 -1.793
N 3.120 0.294 -2.531
H -1.683 0.585 2.614
H -3.157 -0.317 1.959
H -2.416 0.078 -0.315
H -0.818 2.072 -0.444
H -0.093 1.564 1.080
H -0.048 -0.030 -1.525
H 1.325 -0.551 1.183
H 0.704 -2.267 -1.288
H 1.480 -2.831 0.291

18
C=CC[C@H](C=C)OC#N conformer 4, 2.31 kJ/mol
C 0.599 -1.585 -2.147
C 0.187 -1.403 -0.893
C -0.821 -0.369 -0.495
C -0.205 0.689 0.409
C 0.205 0.171 1.743
C 1.467 0.162 2.162
O -1.218 1.727 0.693
C -1.585 2.395 -0.345
N -1.928 3.007 -1.270
H 0.209 -0.985 -2.959
H 1.331 -2.340 -2.392
H 0.598 -2.017 -0.101
H -1.221 0.117 -1.387
H -1.655 -0.828 0.041
H 0.630 1.183 -0.090
H -0.591 -0.236 2.356
H 1.735 -0.255 3.121
H 2.263 0.568 1.553

**C=CCOC#N**

1: C1-C2-C3-O4 -113°; C2-C3-O4-C5 66°, 0.00
2: C1-C2-C3-O4 -119°; C2-C3-O4-C5 -67°, 2.27
3: C1-C2-C3-O4 -122°; C2-C3-O4-C5 -177°, 2.98
4: C1-C2-C3-O4 -3°; C2-C3-O4-C5 -76°, 3.91
5: C1-C2-C3-O4 0°; C2-C3-O4-C5 -179°, 4.04

11
C=CCOC#N conformer 1, 0.00 kJ/mol
C 1.172 1.146 0.205
C -0.116 0.934 -0.053
C -0.871 -0.191 0.559
O -1.253 -1.181 -0.457
C -0.244 -1.795 -0.977
N 0.649 -2.364 -1.452
H 1.720 0.503 0.880
H 1.711 1.963 -0.251
H -0.657 1.569 -0.743
H -1.827 0.116 0.969
H -0.284 -0.701 1.321

11
C=CCOC#N conformer 2, 2.27 kJ/mol
C -0.180 1.714 -0.831
C -0.360 0.646 -0.058
C 0.760 -0.251 0.335
O 0.540 -1.621 -0.140
C -0.453 -2.209 0.436
N -1.343 -2.751 0.948
H -0.999 2.370 -1.083
H 0.797 1.964 -1.223
H -1.341 0.401 0.332
H 1.694 0.041 -0.133
H 0.885 -0.304 1.416

11
C=CCOC#N conformer 3, 2.98 kJ/mol
C -0.275 0.731 -1.893
C 0.318 0.768 -0.702
C 0.272 -0.375 0.244
O -0.326 0.111 1.490
C -0.356 -0.783 2.420
N -0.394 -1.576 3.267
H -0.201 1.558 -2.583
H -0.844 -0.133 -2.208
H 0.883 1.636 -0.388
H -0.343 -1.189 -0.135
H 1.266 -0.747 0.488

11
C=CCOC#N conformer 4, 3.91 kJ/mol
C 0.896 0.769 -1.028
C 1.032 0.173 0.152
C 0.071 -0.806 0.739
O -1.100 -1.011 -0.093
C -1.963 -0.053 -0.039
N -2.766 0.784 -0.011
H 1.639 1.470 -1.377
H 0.048 0.580 -1.670
H 1.891 0.383 0.778
H 0.512 -1.797 0.819
H -0.261 -0.491 1.729